Reaction enthalpies from bond strengths (computed, isolated molecules, 298.15 K, bond dissociation enthalpies in kJ/mol, ±2 kJ/mol)

CN(C)C1CCCCN1 + methane, C -> trimethylamine, CN(C)C + piperidine, C1CCNCC1
Broken: N-C in CN(C)C1CCCCN1 308.4, C-H in methane, C 438.0
Formed: N-C in trimethylamine, CN(C)C 329.9, C-H in piperidine, C1CCNCC1 384.3
ΔH = 746.4 - 714.2 = 32.2 kJ/mol

COC(=O)CC(O)CP(C)(C)=O + methane, C -> CCC(=O)OC + CP(C)(=O)CCO
Broken: C-C in COC(=O)CC(O)CP(C)(C)=O 344.2, C-H in methane, C 438.0
Formed: C-C in CCC(=O)OC 362.2, C-H in CP(C)(=O)CCO 386.5
ΔH = 782.2 - 748.7 = 33.5 kJ/mol